**Calculated enthalpies of isomers (gas phase, 298.15 K)**

C3H2Br2N2 (±1.4 kJ/mol):

| isomer | relative enthalpy (kJ/mol) |
| --- | --- |
| Brc1c[nH]c(Br)n1 | 0.0 |
| Brc1cc(Br)[nH]n1 | 47.9 |

C9H13BrO (±0.9 kJ/mol):

| isomer | relative enthalpy (kJ/mol) |
| --- | --- |
| C=C[C@H](OC/C=C/Br)C1CC1 | 0.0 |
| C=C[C@H](OC/C=C\Br)C1CC1 | 0.4 |

C7H9NO3 (±2 kJ/mol):

| isomer | relative enthalpy (kJ/mol) |
| --- | --- |
| C=C[C@H](C#N)OC(=O)CCO | 77.9 |
| CC(=O)/C=C(\C1CC1)[N+](=O)[O-] | 390.7 |
| C=C[C@H](CO)OC(=O)CC#N | 73.7 |
| NC(=O)/C=C(\C(=O)O)C1CC1 | 9.5 |
| N#C[C@H]1COC(=O)[C@@H]1CCO | 0.0 |
| N#C[C@H]1C(=O)OC[C@H]1CCO | 12.0 |
| C=C[C@H](O)OC(=O)CCC#N | 29.0 |
| CC(=O)/C=C/[C@H]1C[C@@H]1[N+](=O)[O-] | 363.5 |

C15H23N (±3 kJ/mol):

| isomer | relative enthalpy (kJ/mol) |
| --- | --- |
| CN(c1ccccc1)C1CCCCCCC1 | 114.2 |
| c1c[nH]c(C[C@@]23CCCC[C@H]2CCCC3)c1 | 15.0 |
| c1ccc(CCC[C@H]2CCCCCN2)cc1 | 74.5 |
| C[C@H]1CCCCc2cnc(C(C)(C)C)cc21 | 0.0 |
| c1ccc(CCC[C@H]2CCCCNC2)cc1 | 74.7 |
| C#C[C@H]1C[C@@H](/C=C/C=C)CN[C@@H]1CC(C)C | 303.4 |
| C#CN1CC[C@H]2[C@H](CC[C@@H]3CCCC[C@H]32)C1 | 195.1 |
| C#C[C@H]1[C@H]2CCCC[C@@H]2C[C@H]2NCCC[C@H]12 | 182.5 |
| C#C[C@H]1[C@H]2CCCN[C@]23C[C@@H](CC)CC[C@H]13 | 268.2 |
| CC(C)(C)[C@H]1CC[C@@H]2c3c[nH]cc3CC[C@H]12 | 21.9 |
| CNCCC(C)(C)c1ccc2c(c1)CCC2 | 56.7 |

C17H19ClN4O (±4 kJ/mol):

| isomer | relative enthalpy (kJ/mol) |
| --- | --- |
| Cl[C@]1(/N=C/c2ccccc2CNc2cnccn2)CCCOC1 | 85.0 |
| CC(C)(Cl)c1c(NC(=O)c2ccnnn2)ccc2c1CCCC2 | 147.2 |
| Cc1cncc(/C=N/c2ccc(C(=O)NC(C)(C)C)c(Cl)c2)n1 | 0.0 |

C7H14 (±0.7 kJ/mol):

| isomer | relative enthalpy (kJ/mol) |
| --- | --- |
| CC[C@H]1C[C@H]1CC | 6.6 |
| CC[C@H]1C[C@@H]1CC | 0.0 |

C7H12FNO (±1.9 kJ/mol):

| isomer | relative enthalpy (kJ/mol) |
| --- | --- |
| CC(=O)C1CCN(F)CC1 | 0.0 |
| C=C[C@H](CF)O/C=C/CN | 9.7 |

C6H7NO2 (±1.7 kJ/mol):

| isomer | relative enthalpy (kJ/mol) |
| --- | --- |
| O=c1cc(CO)cc[nH]1 | 43.7 |
| C[C@H]1C(=O)OC[C@@H]1C#N | 42.6 |
| OCc1cnccc1O | 63.1 |
| C=C(C)c1cc(O)no1 | 212.2 |
| O=C(O)Cc1ccc[nH]1 | 0.0 |
| C#CCC(=O)NC(C)=O | 134.8 |